## Interaction energies, computed (isolated molecules, molecules kept rigid in the shapes that they have in contact, zero with the same shapes far apart, machine-learned potential, ±0.1 kcal/mol)

### hydrogen chloride (Cl) and fluoroform (FC(F)F), Cl···C

{"distance_angstrom": 3.24, "energy_kcal_per_mol": -0.5}
{"distance_angstrom": 3.44, "energy_kcal_per_mol": -1.8}
{"distance_angstrom": 3.64, "energy_kcal_per_mol": -2.1}
{"distance_angstrom": 3.84, "energy_kcal_per_mol": -1.9}
{"distance_angstrom": 4.04, "energy_kcal_per_mol": -1.6}
{"distance_angstrom": 4.34, "energy_kcal_per_mol": -1.2}
{"distance_angstrom": 4.64, "energy_kcal_per_mol": -0.9}
{"distance_angstrom": 5.14, "energy_kcal_per_mol": -0.5}
{"distance_angstrom": 5.64, "energy_kcal_per_mol": -0.3}
{"distance_angstrom": 6.64, "energy_kcal_per_mol": -0.1}
{"distance_angstrom": 7.64, "energy_kcal_per_mol": -0.1}
{"distance_angstrom": 9.64, "energy_kcal_per_mol": 0.0}

### NC(=O)[C@@H]1CO1 and N-methylacetamide (CNC(C)=O), H···O

{"distance_angstrom": 1.48, "energy_kcal_per_mol": -4.2}
{"distance_angstrom": 1.68, "energy_kcal_per_mol": -9.2}
{"distance_angstrom": 1.88, "energy_kcal_per_mol": -10.3}
{"distance_angstrom": 2.08, "energy_kcal_per_mol": -9.7}
{"distance_angstrom": 2.28, "energy_kcal_per_mol": -8.5}
{"distance_angstrom": 2.58, "energy_kcal_per_mol": -6.6}
{"distance_angstrom": 2.88, "energy_kcal_per_mol": -5.0}
{"distance_angstrom": 3.38, "energy_kcal_per_mol": -3.2}
{"distance_angstrom": 3.88, "energy_kcal_per_mol": -2.1}
{"distance_angstrom": 4.88, "energy_kcal_per_mol": -1.0}
{"distance_angstrom": 5.88, "energy_kcal_per_mol": -0.6}
{"distance_angstrom": 7.88, "energy_kcal_per_mol": -0.3}